Geometry and vibrations of C#CC[C@H]1CCC=C[C@H]1c1ccc(C)cc1, C16H18 (computed, isolated molecules, Å, at the energy minimum)

Vibrational wavenumbers, cm⁻¹: 11, 42, 65, 79, 89, 108, 176, 178, 222, 261, 291, 338, 348, 361, 391, 393, 420, 452, 513, 536, 552, 604, 640, 645, 650, 681, 739, 742, 783, 812, 838, 860, 868, 886, 923, 943, 970, 981, 992, 992, 1006, 1013, 1041, 1064, 1064, 1076, 1104, 1120, 1133, 1167, 1199, 1207, 1224, 1230, 1244, 1266, 1288, 1306, 1328, 1334, 1354, 1361, 1376, 1383, 1406, 1417, 1424, 1446, 1476, 1484, 1496, 1502, 1503, 1552, 1619, 1663, 1700, 2170, 3015, 3016, 3034, 3037, 3038, 3040, 3060, 3078, 3083, 3104, 3126, 3149, 3166, 3168, 3170, 3186, 3190, 3462
Zero-point energy: 767.0 kJ/mol
Entropy at 298.15 K (vibrations below 60 cm^-1 counted as 60): 513.4 J/(mol K)
Rotational constants (GHz): 0.725, 0.413, 0.305

34
C16H18
H -1.73 -0.79 0.80
C 0.73 -0.45 -3.16
C 0.74 2.26 2.14
H -2.67 -1.98 -0.09
C -0.76 -0.48 -3.32
H -1.08 0.38 -3.91
C 0.62 2.51 0.78
H -1.49 0.49 -1.54
C -1.14 -2.78 1.07
C -0.81 -1.48 -1.03
H 0.58 3.04 4.14
H 0.91 -1.13 1.98
H 2.43 -0.62 -1.95
C -0.69 -3.67 1.75
H -1.04 -1.36 -3.91
H -2.53 -0.80 -2.13
C 0.60 1.47 -0.14
H 0.54 3.53 0.43
H 0.95 0.71 3.61
H 1.32 -0.23 -4.03
H 1.15 -1.85 -0.24
C 0.69 0.14 0.27
C 0.85 0.93 2.56
H 0.53 1.70 -1.20
H -0.31 -4.46 2.36
C 1.35 -0.68 -2.00
C -1.49 -0.51 -1.98
C 0.80 3.39 3.13
H 0.09 4.17 2.88
C -1.66 -1.72 0.22
H 1.79 3.84 3.15
C 0.63 -1.01 -0.71
H -0.71 -2.44 -1.55
C 0.83 -0.11 1.64